**Computed reaction enthalpies from bond strengths (isolated molecules, 298.15 K, bond dissociation enthalpies in kJ/mol, ±3 kJ/mol)**

CC(=O)Oc1ccc2nc(Cl)[nH]c2c1 + hydrogen ([H][H]) -> Oc1ccc2nc(Cl)[nH]c2c1 + acetaldehyde (CC=O)
Broken: O-C in CC(=O)Oc1ccc2nc(Cl)[nH]c2c1 307.3, H-H in hydrogen ([H][H]) 435.4
Formed: O-H in Oc1ccc2nc(Cl)[nH]c2c1 353.9, C-H in acetaldehyde (CC=O) 372.9
ΔH = 742.7 - 726.8 = 15.9 kJ/mol

CC(=O)Oc1nc2ccc(C#N)cc2[nH]1 + hydrogen chloride (Cl) -> CC(=O)Oc1nc2ccc(Cl)cc2[nH]1 + hydrogen cyanide (C#N)
Broken: C-C in CC(=O)Oc1nc2ccc(C#N)cc2[nH]1 564.5, Cl-H in hydrogen chloride (Cl) 431.1
Formed: C-Cl in CC(=O)Oc1nc2ccc(Cl)cc2[nH]1 406.0, C-H in hydrogen cyanide (C#N) 528.3
ΔH = 995.6 - 934.3 = 61.3 kJ/mol